# Isomers, calculated (gas phase, 298.15 K)

## C12H20BrN5O (±0.3 kcal/mol)

isomer: ΔH relative to the lowest isomer listed (kcal/mol)
CC(=O)[C@@]1(Br)NC[C@@H](N)CN1CCCc1cn[nH]c1: 0.0
CC(=O)[C@@]1(Br)NC[C@H](N)CN1CCCc1cn[nH]c1: 0.5

## C8H14O (±0.19 kcal/mol)

C=CC/C(C)=C\COC: 0.0
C=CC/C(C)=C/COC: 0.0

## C9H13F5N2O3 (±0.3 kcal/mol)

C[C@@](CNO)(CC(F)F)[C@H]1[C@@H]([N+](=O)[O-])[C@@H]1C(F)(F)F: 0.0
C[C@@](CNO)(CC(F)F)[C@@H]1[C@H]([N+](=O)[O-])[C@H]1C(F)(F)F: 0.9
C[C@@](CNO)(CC(F)F)[C@@H]1[C@@H]([N+](=O)[O-])[C@@H]1C(F)(F)F: 1.6
C[C@@](CNO)(CC(F)F)[C@@H]1[C@H]([N+](=O)[O-])[C@@H]1C(F)(F)F: 12.6

## C9H15N5O4S (±0.3 kcal/mol)

CC(=O)N[C@@]1([C@@H](C)c2nnno2)OCC[C@H](NO)S1: 0.0
CC(=O)N[C@@]1([C@H](C)c2nnno2)OCC[C@H](NO)S1: 0.0
CC(=O)N[C@@]1([C@H](C)c2nnno2)OCC[C@@H](NO)S1: 1.7

## C12H12BrClO (±0.7 kcal/mol)

C=C[C@@H](Br)OC/C=C/c1ccc(Cl)cc1: 0.0
C=C[C@@H](OC/C=C\Br)c1ccc(Cl)cc1: 7.1

## C8H11NOS (±0.2 kcal/mol)

C=C[C@@H](C#N)S/C=C\CCO: 0.0
C=C[C@@H](C#N)S/C=C/CCO: 0.8

## C6H5F3N2 (±0.5 kcal/mol)

Nc1ncccc1C(F)(F)F: 0.0
Nc1cncc(C(F)(F)F)c1: 7.3
Nc1cccnc1C(F)(F)F: 7.4
Cc1nccc(C(F)(F)F)n1: 7.6
N#CC[C@@H](C#N)CC(F)(F)F: 17.2
FCc1ccnc(C(F)F)n1: 23.2
FCc1nccc(C(F)F)n1: 24.8
C=Cc1cc(C(F)(F)F)n[nH]1: 30.2
C=Cc1cc(C(F)(F)F)[nH]n1: 31.0
N#CC/N=C/C=C/C(F)(F)F: 40.8
C#CC[C@@](N)(C#N)C(F)(F)F: 55.8
C#C[C@@](N)(C#N)CC(F)(F)F: 59.5

## C9H13O2P (±0.2 kcal/mol)

C#CC[C@@H]1C(=O)OC[C@H]1P(C)C: 0.0
C#CC[C@@H]1C(=O)OC[C@@H]1P(C)C: 1.9